Relaxed molecules: calculated positions (Å); atoms in no particular order

atom x y z
S1 -0.393 0.861 -2.715
C2 1.059 -1.097 -0.508
H3 0.669 -1.967 -1.037
C4 -1.664 0.359 2.226
H5 2.302 -0.185 -2.814
H6 1.995 -1.391 -0.030
C7 -0.701 -0.163 1.261
H8 -1.043 1.034 -1.554
C9 0.100 -0.626 0.484
H10 2.022 1.403 -1.019
H11 -2.285 1.132 1.777
H12 -2.317 -0.433 2.588
H13 -1.151 0.795 3.083
Si14 1.404 0.278 -1.741

Bonds of each atom but hydrogen, with their lengths:
S1: H8 1.342, Si14 2.126
C2: H3 1.090, H6 1.091, C9 1.458, Si14 1.879
C4: C7 1.460, H11 1.088, H12 1.088, H13 1.090
C7: C4 1.460, C9 1.208
C9: C2 1.458, C7 1.208
Si14: S1 2.126, C2 1.879, H5 1.474, H10 1.473

Triple bond: C7#C9

SMILES: CC#CC[SiH2]S

Atoms in the order of the SMILES: C4, C7, C9, C2, Si14, S1


atom x y z
H1 0.734 3.244 1.345
C2 -0.613 1.495 1.200
H3 0.084 -2.963 -2.286
H4 -1.860 -0.168 0.638
C5 0.083 -0.598 -0.086
C6 -1.013 0.389 0.240
Br7 0.705 -1.486 1.612
C8 0.424 2.437 0.659
H9 -1.483 2.101 1.464
O10 -0.408 -1.527 -0.957
H11 -1.315 0.824 -0.714
H12 0.996 -0.128 -0.445
C13 0.588 -2.350 -1.547
H14 1.352 -1.738 -2.030
H15 1.052 -2.984 -0.790
O16 0.908 2.359 -0.446
H17 -0.236 1.092 2.143

Bonds of each atom but hydrogen, with their lengths:
C2: C6 1.518, C8 1.502, H9 1.093, H17 1.093
C5: C6 1.511, Br7 2.015, O10 1.365, H12 1.088
C6: C2 1.518, H4 1.089, C5 1.511, H11 1.091
Br7: C5 2.015
C8: H1 1.104, C2 1.502, O16 1.209
O10: C5 1.365, C13 1.420
C13: H3 1.084, O10 1.420, H14 1.092, H15 1.091
O16: C8 1.209

Double bond: C8=O16

SMILES: CO[C@H](Br)CCC=O

Atoms in the order of the SMILES: C13, O10, C5, Br7, C6, C2, C8, O16


atom x y z
H1 -1.062 1.096 -0.965
H2 0.275 -1.459 1.693
O3 1.161 -1.988 -0.098
H4 1.390 1.132 -0.431
H5 0.733 -1.646 -2.315
C6 -0.715 0.917 0.052
O7 0.051 -1.143 -1.853
O8 -0.479 -0.858 1.671
H9 -1.441 1.366 0.730
H10 -1.729 -0.977 0.049
C11 0.264 -1.317 -0.542
H12 1.011 1.325 1.282
C13 -0.742 -0.586 0.318
H14 0.625 2.609 0.137
C15 0.659 1.530 0.273

Bonds of each atom but hydrogen, with their lengths:
O3: C11 1.205
C6: H1 1.089, H9 1.090, C13 1.527, C15 1.521
O7: H5 0.965, C11 1.340
O8: H2 0.964, C13 1.405
C11: O3 1.205, O7 1.340, C13 1.512
C13: C6 1.527, O8 1.405, H10 1.095, C11 1.512
C15: H4 1.090, C6 1.521, H12 1.088, H14 1.088

Double bond: O3=C11

SMILES: CC[C@H](O)C(=O)O

Atoms in the order of the SMILES: C15, C6, C13, O8, C11, O3, O7


atom x y z
H1 -2.905 -1.186 1.643
C2 -1.001 -2.134 2.454
C3 2.121 1.623 -1.499
H4 -0.885 0.229 1.311
C5 -0.396 1.784 -1.784
H6 0.946 3.411 -1.490
H7 -1.084 -1.514 3.345
H8 -1.274 2.335 -2.104
H9 -0.669 -1.466 -1.263
O10 2.137 1.479 -0.088
C11 -0.839 -0.744 0.818
H12 0.498 -2.468 0.897
H13 1.075 2.643 -3.062
C14 0.165 -1.666 1.558
H15 2.121 0.643 -1.985
H16 1.032 -1.203 2.023
H17 1.391 0.922 0.146
H18 -2.178 -2.457 0.640
C19 -0.686 -0.563 -0.657
H20 3.051 2.126 -1.757
C21 -1.969 -1.657 1.351
C22 -0.562 0.602 -1.246
C23 0.944 2.442 -1.995
H24 -1.033 -3.181 2.745

Bonds of each atom but hydrogen, with their lengths:
C2: H7 1.089, C14 1.543, C21 1.543, H24 1.087
C3: O10 1.418, H15 1.094, H20 1.088, C23 1.517
C5: H8 1.085, C22 1.309, C23 1.508
O10: C3 1.418, H17 0.960
C11: H4 1.092, C14 1.551, C19 1.494, C21 1.547
C14: C2 1.543, C11 1.551, H12 1.091, H16 1.087
C19: H9 1.088, C11 1.494, C22 1.311
C21: H1 1.088, C2 1.543, C11 1.547, H18 1.091
C22: C5 1.309, C19 1.311
C23: C3 1.517, C5 1.508, H6 1.093, H13 1.094

Double bonds: C5=C22, C19=C22

SMILES: OCCC=C=CC1CCC1

Atoms in the order of the SMILES: O10, C3, C23, C5, C22, C19, C11, C21, C2, C14


atom x y z
O1 -2.699 1.493 -0.594
O2 0.486 -2.029 -1.609
C3 3.363 -0.574 -0.372
C4 2.759 -0.131 0.727
H5 4.438 -0.659 -0.357
N6 0.560 -1.705 -0.435
H7 -1.203 -0.103 1.090
C8 -0.789 0.247 0.158
H9 -2.883 1.469 1.470
O10 1.418 0.061 0.921
H11 -0.995 1.350 -1.634
H12 -3.499 0.025 0.628
H13 2.849 -0.868 -1.274
O14 0.562 -2.453 0.521
C15 -3.400 1.109 0.580
C16 0.591 -0.186 -0.158
H17 0.970 0.234 -1.088
H18 -4.379 1.568 0.510
C19 -1.450 1.021 -0.709
H20 3.297 0.132 1.624

Bonds of each atom but hydrogen, with their lengths:
O1: C15 1.420, C19 1.340
O2: N6 1.220
C3: C4 1.330, H5 1.078, H13 1.079
C4: C3 1.330, O10 1.368, H20 1.079
N6: O2 1.220, O14 1.214, C16 1.544
C8: H7 1.078, C16 1.480, C19 1.337
O10: C4 1.368, C16 1.382
O14: N6 1.214
C15: O1 1.420, H9 1.090, H12 1.090, H18 1.084
C16: N6 1.544, C8 1.480, O10 1.382, H17 1.089
C19: O1 1.340, C8 1.337, H11 1.082

Double bonds: O2=N6, C3=C4, C8=C19

SMILES: C=CO[C@H](/C=C/OC)[N+](=O)[O-]

Atoms in the order of the SMILES: C3, C4, O10, C16, C8, C19, O1, C15, N6, O2, O14


atom x y z
C1 -0.952 0.994 1.939
H2 -0.188 -0.326 -1.972
C3 -1.682 0.115 1.134
C4 2.296 0.428 -1.829
H5 -0.101 1.539 1.561
C6 2.557 -1.031 -1.987
H7 -3.407 -1.179 1.157
H8 3.359 2.480 -1.329
C9 -1.370 -0.200 -0.256
N10 -2.399 0.605 3.825
S11 3.880 1.266 -1.551
H12 3.040 -1.520 -1.149
C13 2.199 -1.717 -3.073
C14 -0.236 0.014 -0.945
C15 -1.348 1.198 3.255
H16 1.716 -1.230 -3.910
C17 -2.794 -0.494 1.727
H18 -0.789 1.878 3.884
S19 1.237 0.763 -0.383
H20 -2.158 -0.710 -0.798
H21 2.387 -2.777 -3.151
H22 1.814 0.833 -2.717
H23 -3.957 -0.701 3.516
C24 -3.103 -0.227 3.051

Bonds of each atom but hydrogen, with their lengths:
C1: C3 1.398, H5 1.079, C15 1.389
C3: C1 1.398, C9 1.459, C17 1.400
C4: C6 1.491, S11 1.813, S19 1.823, H22 1.089
C6: C4 1.491, H12 1.084, C13 1.333
C9: C3 1.459, C14 1.344, H20 1.084
N10: C15 1.335, C24 1.337
S11: C4 1.813, H8 1.340
C13: C6 1.333, H16 1.082, H21 1.079
C14: H2 1.083, C9 1.344, S19 1.745
C15: C1 1.389, N10 1.335, H18 1.082
C17: C3 1.400, H7 1.082, C24 1.386
S19: C4 1.823, C14 1.745
C24: N10 1.337, C17 1.386, H23 1.082

Double bonds: C6=C13, C9=C14
Aromatic bonds: C1:C3, C1:C15, C3:C17, N10:C15, N10:C24, C17:C24

SMILES: C=C[C@H](S)S/C=C\c1ccncc1

Atoms in the order of the SMILES: C13, C6, C4, S11, S19, C14, C9, C3, C1, C15, N10, C24, C17


atom x y z
H1 -1.430 2.870 -1.500
H2 0.033 3.676 -0.905
O3 -1.224 -1.879 -0.320
H4 0.922 -1.660 1.652
H5 1.733 -0.839 0.330
C6 0.808 -2.899 -1.043
H7 -1.550 4.060 -0.174
C8 -0.079 1.210 0.009
O9 -1.135 0.572 3.218
C10 -0.941 3.285 -0.623
C11 0.033 0.206 1.063
C12 -0.603 0.406 2.208
O13 0.430 1.083 -1.079
H14 1.363 -2.321 -1.783
H15 1.538 -3.412 -0.416
O16 -0.799 2.280 0.386
H17 0.168 -3.617 -1.546
C18 -0.022 -1.948 -0.227
C19 0.753 -1.069 0.750

Bonds of each atom but hydrogen, with their lengths:
O3: C18 1.208
C6: H14 1.091, H15 1.091, H17 1.085, C18 1.503
C8: C11 1.460, O13 1.208, O16 1.344
O9: C12 1.154
C10: H1 1.086, H2 1.087, H7 1.083, O16 1.431
C11: C8 1.460, C12 1.325, C19 1.497
C12: O9 1.154, C11 1.325
O13: C8 1.208
O16: C8 1.344, C10 1.431
C18: O3 1.208, C6 1.503, C19 1.526
C19: H4 1.092, H5 1.091, C11 1.497, C18 1.526

Double bonds: O3=C18, C8=O13, O9=C12, C11=C12

SMILES: COC(=O)C(=C=O)CC(C)=O

Atoms in the order of the SMILES: C10, O16, C8, O13, C11, C12, O9, C19, C18, C6, O3


atom x y z
H1 -0.951 -1.322 -1.485
C2 0.322 0.993 -2.298
C3 -1.415 -0.397 -1.138
H4 1.049 1.799 -2.196
H5 -0.799 -2.157 2.608
H6 -0.404 1.287 -3.055
H7 0.731 -0.212 3.494
H8 1.113 -0.670 -0.169
H9 -1.927 -0.600 -0.200
O10 -0.889 0.799 1.831
S11 0.498 -2.316 2.321
H12 2.000 -0.507 2.276
H13 1.490 1.019 0.096
C14 0.130 0.242 1.486
C15 0.664 0.297 0.075
H16 0.849 0.110 -2.666
C17 0.933 -0.561 2.486
H18 -0.864 1.600 -0.618
C19 -0.366 0.696 -0.972
H20 -2.164 -0.102 -1.874

Bonds of each atom but hydrogen, with their lengths:
C2: H4 1.090, H6 1.089, H16 1.092, C19 1.523
C3: H1 1.091, H9 1.088, C19 1.524, H20 1.091
O10: C14 1.211
S11: H5 1.338, C17 1.816
C14: O10 1.211, C15 1.510, C17 1.513
C15: H8 1.094, H13 1.097, C14 1.510, C19 1.522
C17: H7 1.086, S11 1.816, H12 1.089, C14 1.513
C19: C2 1.523, C3 1.524, C15 1.522, H18 1.091

Double bond: O10=C14

SMILES: CC(C)CC(=O)CS

Atoms in the order of the SMILES: C2, C19, C3, C15, C14, O10, C17, S11